A relaxed molecule: calculated positions (Å); atoms in the order of the SMILES, hydrogens last

C=C[C@H](C[C@H](C=C)OC(F)(F)F)c1cccs1:

| atom | x (Å) | y (Å) | z (Å) |
| --- | --- | --- | --- |
| C1 | -1.610 | -3.471 | -0.443 |
| C2 | -0.977 | -2.436 | -0.990 |
| C3 | -0.492 | -1.241 | -0.215 |
| C4 | -1.246 | 0.016 | -0.668 |
| C5 | -0.828 | 1.266 | 0.087 |
| C6 | -1.149 | 1.199 | 1.545 |
| C7 | -0.222 | 1.219 | 2.499 |
| O8 | -1.584 | 2.353 | -0.516 |
| C9 | -0.901 | 3.481 | -0.723 |
| F10 | -0.357 | 3.977 | 0.393 |
| F11 | 0.106 | 3.317 | -1.593 |
| F12 | -1.728 | 4.385 | -1.220 |
| C13 | 0.998 | -1.073 | -0.342 |
| C14 | 1.940 | -1.215 | 0.639 |
| C15 | 3.266 | -0.973 | 0.182 |
| C16 | 3.307 | -0.650 | -1.142 |
| S17 | 1.740 | -0.638 | -1.836 |
| H18 | -1.949 | -4.303 | -1.043 |
| H19 | -1.803 | -3.513 | 0.622 |
| H20 | -0.791 | -2.419 | -2.058 |
| H21 | -0.697 | -1.411 | 0.844 |
| H22 | -1.074 | 0.187 | -1.733 |
| H23 | -2.318 | -0.139 | -0.534 |
| H24 | 0.237 | 1.449 | -0.057 |
| H25 | -2.201 | 1.109 | 1.792 |
| H26 | -0.490 | 1.142 | 3.544 |
| H27 | 0.828 | 1.315 | 2.255 |
| H28 | 1.685 | -1.481 | 1.655 |
| H29 | 4.144 | -1.037 | 0.807 |
| H30 | 4.167 | -0.419 | -1.747 |